Electron affinities of radicals (computed, gas phase, 298.15 K, ±0.5 kcal/mol)

radical              anion                 electron affinity (kcal/mol)
[C]#CCN(C)C(=O)CSC   [C-]#CCN(C)C(=O)CSC   79.2
C#CCN(C)C(=O)[CH]SC  C#CCN(C)C(=O)[CH-]SC  39.4